# Tautomers, computed (isolated molecules, 298.15 K, machine-learned potential, ±1.6 kJ/mol)

tautomer A	tautomer B	ΔH (A to B) (kJ/mol)	ΔG (A to B) (kJ/mol)
COC=C(O)OCF	COCC(=O)OCF	-96.9	-95.5
COCOC(O)=CC#N	COCOC(=O)CC#N	-70.4	-73.5